## Calculated bond strengths (isolated molecules, 298.15 K, some bonds left out, ±2 kJ/mol)

### CS(=O)(=O)c1nccc(C=O)n1

bond: radicals formed, bond dissociation enthalpy (kJ/mol)
- C-H: CS(=O)(=O)c1nc[c]c(C=O)n1 + [H], 489
- C-H: CS(=O)(=O)c1n[c]cc(C=O)n1 + [H], 455
- C-H: [CH2]S(=O)(=O)c1nccc(C=O)n1 + [H], 440
- C-H: CS(=O)(=O)c1nccc([C]=O)n1 + [H], 394
- C-C: CS(=O)(=O)c1n[c]ccn1 + [CH]=O, 386
- C-S: [CH3] + O=Cc1ccnc([S](=O)=O)n1, 312
- C-S: C[S](=O)=O + O=Cc1ccn[c]n1, 307

### O=C(O)C1(SCc2ccnnc2)CNCNC1

- C-H: O=C(O)C1(SCc2[c]cnnc2)CNCNC1 + [H], 467
- O-H: [O]C(=O)C1(SCc2ccnnc2)CNCNC1 + [H], 458
- C-O: O=[C]C1(SCc2ccnnc2)CNCNC1 + [OH], 458
- C-H: O=C(O)C1(SCc2c[c]nnc2)CNCNC1 + [H], 456
- C-H: O=C(O)C1(SCc2[c]nncc2)CNCNC1 + [H], 446
- N-H: O=C(O)C1(SCc2ccnnc2)C[N]CNC1 + [H], 413
- C-C: [CH2]SC1(C(=O)O)CNCNC1 + [c]1ccnnc1, 398
- C-H: O=C(O)C1(SCc2ccnnc2)CN[CH]NC1 + [H], 391
- C-H: O=C(O)C1(SCc2ccnnc2)[CH]NCNC1 + [H], 381
- C-C: O=[C]O + c1cc(CS[C]2CNCNC2)cnn1, 364
- C-H: O=C(O)C1(S[CH]c2ccnnc2)CNCNC1 + [H], 349
- C-S: O=C(O)[C]1CNCNC1 + [S]Cc1ccnnc1, 288
- C-S: O=C(O)C1([S])CNCNC1 + [CH2]c1ccnnc1, 260

### C#Cc1ccc(C=C)cc1CC

- C-C: [C]#C + C=Cc1cc[c]c(CC)c1, 590
- C-H: [C]#Cc1ccc(C=C)cc1CC + [H], 539
- C-C: C#Cc1cc[c]cc1CC + [CH]=C, 486
- C-H: C#Cc1[c]cc(C=C)cc1CC + [H], 475
- C-H: C#Cc1c[c]c(C=C)cc1CC + [H], 471
- C-H: C#Cc1ccc(C=C)[c]c1CC + [H], 469
- C-H: [CH]=Cc1ccc(C#C)c(CC)c1 + [H], 464
- C-C: C#Cc1[c]cc(C=C)cc1 + [CH2]C, 437
- C-H: C#Cc1ccc(C=C)cc1C[CH2] + [H], 427
- C-H: C#Cc1ccc([C]=C)cc1CC + [H], 427
- C-H: C#Cc1ccc(C=C)cc1[CH]C + [H], 365
- C-C: C#Cc1ccc(C=C)cc1[CH2] + [CH3], 323

### CCCCCCC(=O)OC

- C-H: [CH2]CCCCCC(=O)OC + [H], 424
- C-O: CCCCCC[C]=O + C[O], 419
- C-H: CCCC[CH]CC(=O)OC + [H], 415
- C-H: CCC[CH]CCC(=O)OC + [H], 415
- C-H: [CH2]OC(=O)CCCCCC + [H], 415
- C-H: CC[CH]CCCC(=O)OC + [H], 415
- C-H: C[CH]CCCCC(=O)OC + [H], 411
- C-H: CCCCC[CH]C(=O)OC + [H], 395
- C-C: [CH2]CCCCC + CO[C]=O, 393
- C-C: [CH3] + [CH2]CCCCC(=O)OC, 374
- C-C: [CH2]CC + [CH2]CCC(=O)OC, 373
- C-C: [CH2]CCC + [CH2]CC(=O)OC, 373
- C-C: [CH2]C + [CH2]CCCC(=O)OC, 369
- C-O: CCCCCCC([O])=O + [CH3], 365
- C-C: [CH2]CCCC + [CH2]C(=O)OC, 359

### C=CF

- C-F: [CH]=C + [F], 519
- C-H: [CH]=CF + [H], 482
- C-H: C=[C]F + [H], 470

### CC(=O)NC1COC(OS(C)(=O)=O)C1

- N-H: CC(=O)[N]C1COC(OS(C)(=O)=O)C1 + [H], 454
- C-H: [CH2]S(=O)(=O)OC1CC(NC(C)=O)CO1 + [H], 439
- C-H: CC(=O)NC1[CH]C(OS(C)(=O)=O)OC1 + [H], 427
- C-H: CC(=O)NC1CO[C](OS(C)(=O)=O)C1 + [H], 420
- C-N: C[C]=O + CS(=O)(=O)OC1CC([NH])CO1, 412
- C-H: [CH2]C(=O)NC1COC(OS(C)(=O)=O)C1 + [H], 412
- C-H: CC(=O)NC1[CH]OC(OS(C)(=O)=O)C1 + [H], 406
- C-N: CC([NH])=O + CS(=O)(=O)OC1C[CH]CO1, 402
- C-H: CC(=O)N[C]1COC(OS(C)(=O)=O)C1 + [H], 399
- C-O: CC(=O)NC1C[CH]OC1 + CS([O])(=O)=O, 390
- C-C: [CH3] + CS(=O)(=O)OC1CC(N[C]=O)CO1, 374
- O-S: CC(=O)NC1COC([O])C1 + C[S](=O)=O, 346
- C-S: CC(=O)NC1COC(O[S](=O)=O)C1 + [CH3], 334

### N=C(CC1CCC1)C(N)=O

- C-N: N=C([C]=O)CC1CCC1 + [NH2], 431
- C-H: N=C(CC1[CH]CC1)C(N)=O + [H], 420
- C-H: N=C(CC1C[CH]C1)C(N)=O + [H], 418
- C-H: N=C(C[C]1CCC1)C(N)=O + [H], 410
- C-C: N=[C]C(N)=O + [CH2]C1CCC1, 391
- N-H: [N]=C(CC1CCC1)C(N)=O + [H], 383
- C-H: N=C([CH]C1CCC1)C(N)=O + [H], 369
- C-C: N=[C]CC1CCC1 + N[C]=O, 364
- C-C: [CH2]C(=N)C(N)=O + [CH]1CCC1, 338